Calculated bond dissociation enthalpy by substituent (isolated molecules, 298.15 K, ±2 kJ/mol)

substituent    molecule            product                      bond dissociation enthalpy (kJ/mol)
phenyl         OC(Cc1ccccc1)C1CC1  [OH] + [CH](Cc1ccccc1)C1CC1  398
H              CC(O)C1CC1          C[CH]C1CC1 + [OH]            396
dimethylamino  CN(C)CC(O)C1CC1     CN(C)C[CH]C1CC1 + [OH]       400
2-oxopropyl    CC(=O)CCC(O)C1CC1   CC(=O)CC[CH]C1CC1 + [OH]     397
acetyl         CC(=O)CC(O)C1CC1    CC(=O)C[CH]C1CC1 + [OH]      400
formyl         O=CCC(O)C1CC1       O=CC[CH]C1CC1 + [OH]         398